Isomers of C6H12FN (calculated, isolated molecules, 298.15 K, ±0.016 eV):

| isomer | enthalpy above the lowest of these (eV) |
| --- | --- |
| C=C(C)[C@@H](N)CCF | 0.573 |
| N[C@@H]1CC[C@H](CF)C1 | 0.000 |